**Conformers (calculated, gas phase, atoms numbered as in the SMILES, hydrogens last, machine-learned potential, ±0.4 kJ/mol)**

CC(=O)[C@H]1CC[C@H](C2CCC2)CC1:

conformer  shape                                                                         ΔE (kJ/mol)
1          C1-C2-C4-C5 164°; C6-C7-C8-C9 66°; C2 on C4 equatorial; C8 on C7 equatorial   0.0
2          C1-C2-C4-C5 164°; C6-C7-C8-C9 169°; C2 on C4 equatorial; C8 on C7 equatorial  5.5
3          C1-C2-C4-C5 -45°; C6-C7-C8-C9 -57°; C2 on C4 equatorial; C8 on C7 equatorial  9.0
4          C1-C2-C4-C5 163°; C6-C7-C8-C9 -75°; C2 on C4 equatorial; C8 on C7 equatorial  9.6
5          C1-C2-C4-C5 67°; C6-C7-C8-C9 168°                                             23.4

FC(F)(F)[C@@H]1CCCC[C@H]1c1ccccc1:

conformer  shape                                                                              ΔE (kJ/mol)
1          F1-C2-C5-C6 -170°; C9-C10-C11-C12 63°; C2 on C5 equatorial; C11 on C10 equatorial  0.0
2          F1-C2-C5-C6 179°; C9-C10-C11-C12 -117°                                             20.2
3          F1-C2-C5-C6 -56°; C9-C10-C11-C12 67°                                               22.6
4          F1-C2-C5-C6 72°; C9-C10-C11-C12 60°                                                25.4

CS(=O)(=O)COC(=O)[C@@H](N)Br:

conformer  shape                                                                                       ΔE (kJ/mol)
1          C1-S2-C5-O6 63°; S2-C5-O6-C7 -100°; C5-O6-C7-O8 -2°; O6-C7-C9-N10 150°; C7-C9-N10-H18 46°   0.0
2          C1-S2-C5-O6 -71°; S2-C5-O6-C7 97°; C5-O6-C7-O8 -5°; O6-C7-C9-N10 152°; C7-C9-N10-H18 47°    2.9
3          C1-S2-C5-O6 -102°; S2-C5-O6-C7 80°; C5-O6-C7-O8 -2°; O6-C7-C9-N10 153°; C7-C9-N10-H18 174°  4.2
4          C1-S2-C5-O6 64°; S2-C5-O6-C7 104°; C5-O6-C7-O8 2°; O6-C7-C9-N10 154°; C7-C9-N10-H18 44°     5.5
5          C1-S2-C5-O6 -60°; S2-C5-O6-C7 178°; C5-O6-C7-O8 -4°; O6-C7-C9-N10 151°; C7-C9-N10-H18 47°   10.0